## Calculated bond dissociation enthalpy by substituent (isolated molecules, 298.15 K, from a machine-learned potential, ±0.4 kcal/mol)

| substituent | molecule | product | bond dissociation enthalpy (kcal/mol) |
| --- | --- | --- | --- |
| ethynyl | C#CC(C)(C)CS | C#C[C](C)CS + [CH3] | 76.6 |
| methoxycarbonyl | COC(=O)C(C)(C)CS | COC(=O)[C](C)CS + [CH3] | 79.7 |
| acetamido | CC(=O)NC(C)(C)CS | C[C](CS)NC(C)=O + [CH3] | 82.9 |
| cyclopropyl | CC(C)(CS)C1CC1 | [CH3] + C[C](CS)C1CC1 | 83.1 |
| methoxy | COC(C)(C)CS | CO[C](C)CS + [CH3] | 83.6 |
| hydroxymethyl | CC(C)(CO)CS | [CH3] + C[C](CO)CS | 86.1 |
| bromo | CC(C)(Br)CS | [CH3] + C[C](Br)CS | 87.0 |
| trifluoromethyl | CC(C)(CS)C(F)(F)F | [CH3] + C[C](CS)C(F)(F)F | 87.9 |